Computed positions (Å) and forces (eV/Å, ±0.009), distorted molecules. Atoms in the order of the SMILES, hydrogens last

COP(=O)(OC)[C@@H]1CCC[C@H]1S

Energy above the relaxed shape: 6.90 eV

atom,x (Å),y (Å),z (Å),Fx (eV/Å),Fy (eV/Å),Fz (eV/Å)
C1,2.16,-0.86,-2.21,5.65,2.82,-1.20
O2,1.42,-0.71,-1.18,-7.45,1.66,7.17
P3,0.79,0.83,-0.42,8.26,-9.04,1.26
O4,1.96,1.45,0.02,3.66,3.69,1.20
O5,-0.02,1.25,-1.48,-6.59,4.79,-6.54
C6,-0.22,2.68,-1.54,0.65,2.47,-4.54
C7,-0.04,0.20,0.82,-8.47,2.43,4.80
C8,0.49,-0.66,1.87,3.96,0.51,1.22
C9,-0.28,-2.01,1.90,-1.19,4.14,4.46
C10,-1.68,-1.50,1.56,-0.87,-2.21,-0.89
C11,-1.44,-0.39,0.55,0.69,-4.18,-3.74
S12,-3.03,0.31,0.17,0.63,2.03,-2.13
H13,2.54,-1.87,-2.24,-0.43,-0.45,-1.25
H14,1.86,-0.22,-3.01,-0.48,-0.90,-1.74
H15,3.07,-0.27,-1.87,0.55,-0.68,-1.11
H16,0.76,3.19,-1.38,-0.49,-0.67,-0.49
H17,-0.86,3.25,-0.91,-1.09,-1.06,1.12
H18,-0.61,2.90,-2.65,1.09,-0.55,2.58
H19,-0.62,1.32,1.40,2.32,-2.24,-1.58
H20,0.54,0.03,2.73,-1.07,-1.23,0.66
H21,1.61,-0.62,1.75,-0.64,-1.25,-0.31
H22,-0.27,-2.47,2.90,0.10,0.43,-0.14
H23,0.11,-2.73,1.33,1.15,-2.17,-2.90
H24,-2.35,-1.09,2.30,0.50,-0.07,1.35
H25,-2.25,-2.44,1.21,0.50,1.78,-0.23
H26,-1.23,-1.04,-0.37,-0.36,0.86,0.69
H27,-2.70,0.86,-1.15,-0.61,-0.91,2.28

C=CO[C@@H](/C=C\F)CCl

Energy above the relaxed shape: 0.30 eV

atom,x (Å),y (Å),z (Å),Fx (eV/Å),Fy (eV/Å),Fz (eV/Å)
C1,-1.80,0.02,1.45,-0.97,-3.50,0.21
C2,-1.44,-1.18,0.90,0.46,1.93,0.16
O3,-0.48,-1.35,-0.09,-1.63,-1.03,1.26
C4,0.11,-0.20,-0.58,-0.13,1.09,-0.43
C5,1.15,0.29,0.34,0.69,0.11,-0.18
C6,1.29,1.53,0.76,0.14,-0.17,0.76
F7,0.35,2.42,0.49,-0.46,0.91,-0.21
C8,0.65,-0.65,-1.89,2.03,-1.04,-1.55
Cl9,1.41,0.70,-2.85,-0.45,-0.44,0.47
H10,-2.58,-0.03,2.21,0.30,0.03,-0.21
H11,-1.47,0.95,1.16,0.84,1.73,-0.61
H12,-1.85,-2.12,1.24,0.08,-0.11,-0.13
H13,-0.60,0.59,-0.81,-0.37,-0.03,0.30
H14,1.94,-0.38,0.59,0.39,-0.48,0.20
H15,2.05,1.91,1.44,-0.14,-0.13,-0.34
H16,-0.11,-1.12,-2.54,0.12,0.37,0.38
H17,1.48,-1.40,-1.76,-0.93,0.75,-0.06

C=C/C(=C/CC)C1CC1

Energy above the relaxed shape: 0.31 eV

atom,x (Å),y (Å),z (Å),Fx (eV/Å),Fy (eV/Å),Fz (eV/Å)
C1,-2.31,-1.90,-1.04,-0.79,0.33,-0.82
C2,-1.17,-1.88,-0.39,1.23,0.55,0.56
C3,-0.22,-0.71,-0.35,0.53,-2.46,1.06
C4,0.96,-0.95,0.29,-1.20,1.74,-0.80
C5,2.06,0.05,0.41,0.45,-0.49,0.01
C6,2.35,0.45,1.83,-0.24,-0.53,1.54
C7,-0.59,0.54,-1.04,-0.50,-1.36,-0.23
C8,-1.84,1.28,-0.57,-1.00,-0.72,-0.30
C9,-0.51,1.82,-0.37,2.31,2.55,1.05
H10,-2.66,-1.02,-1.62,0.18,-0.68,0.44
H11,-2.91,-2.80,-1.07,-0.11,0.12,-0.01
H12,-0.84,-2.78,0.18,-0.20,0.61,-0.42
H13,1.15,-1.89,0.78,-0.16,-0.53,0.13
H14,2.94,-0.44,0.00,0.38,0.05,-0.16
H15,1.88,0.93,-0.17,-0.20,0.26,-0.45
H16,1.48,0.96,2.28,0.47,-0.09,-0.20
H17,3.23,1.09,1.93,-0.11,0.17,-0.18
H18,2.56,-0.42,2.49,-0.21,0.48,-0.57
H19,-0.46,0.48,-2.11,0.06,0.24,-0.22
H20,-2.33,0.87,0.28,-0.22,-0.25,0.36
H21,-2.50,1.68,-1.31,0.03,0.23,-0.18
H22,-0.07,1.85,0.65,-0.53,-0.10,-0.84
H23,-0.18,2.66,-0.98,-0.20,-0.11,0.25

CC(=O)Oc1cc(=O)cco1

Energy above the relaxed shape: 0.40 eV

atom,x (Å),y (Å),z (Å),Fx (eV/Å),Fy (eV/Å),Fz (eV/Å)
C1,-0.21,0.75,-3.28,0.01,0.02,0.02
C2,-0.48,0.15,-1.93,0.04,0.02,0.01
O3,-1.29,-0.67,-1.64,-0.03,-0.03,0.00
O4,0.37,0.71,-1.00,0.00,0.01,-0.03
C5,0.27,0.21,0.26,0.00,-0.01,0.01
C6,-0.26,0.89,1.29,0.00,0.03,0.00
C7,-0.26,0.30,2.63,0.01,0.02,-0.09
O8,-0.72,0.87,3.61,0.01,-0.02,0.00
C9,0.34,-1.03,2.68,-0.24,3.27,-5.86
C10,0.84,-1.60,1.57,-0.02,0.06,-0.06
O11,0.83,-1.00,0.35,0.01,-0.01,0.01
H12,0.81,0.52,-3.57,-0.01,0.00,0.00
H13,-0.31,1.83,-3.22,0.00,-0.01,0.00
H14,-0.91,0.33,-4.00,0.00,-0.01,-0.01
H15,-0.69,1.86,1.12,0.00,0.00,-0.01
H16,0.37,-1.49,3.50,0.24,-3.35,6.00
H17,1.29,-2.57,1.52,0.00,0.01,0.00

O=C(CCO)/N=C/Cl

Energy above the relaxed shape: 0.42 eV

atom,x (Å),y (Å),z (Å),Fx (eV/Å),Fy (eV/Å),Fz (eV/Å)
O1,-1.39,-0.32,0.56,-0.11,0.54,0.45
C2,-0.42,-0.43,-0.14,-0.66,-0.57,-0.36
C3,0.49,0.66,-0.58,0.07,-0.03,-0.55
C4,0.10,2.01,-0.04,-0.73,-2.49,3.32
O5,0.27,1.95,1.43,-1.79,-0.92,-0.22
N6,-0.16,-1.69,-0.75,0.65,-0.73,0.25
C7,-0.02,-2.65,0.06,-0.03,-0.81,-2.22
Cl8,0.22,-4.33,-0.50,-0.16,1.31,0.28
H9,1.51,0.33,-0.35,-0.06,0.43,0.09
H10,0.42,0.72,-1.65,0.08,-0.34,-0.55
H11,-0.92,2.23,-0.28,-0.61,0.08,-0.18
H12,0.71,2.76,-0.38,1.66,1.89,-0.80
H13,-0.45,1.33,1.79,1.65,1.55,-1.10
H14,-0.07,-2.60,1.10,0.03,0.09,1.58

CC(=O)N[C@@H](N)C(=O)NC[S@](C)=O

Energy above the relaxed shape: 1.29 eV

atom,x (Å),y (Å),z (Å),Fx (eV/Å),Fy (eV/Å),Fz (eV/Å)
C1,1.35,1.17,3.77,0.08,2.28,0.46
C2,0.68,1.64,2.51,-2.97,4.53,-1.74
O3,0.24,2.89,2.30,2.38,-4.97,1.26
N4,0.34,0.70,1.59,0.13,1.77,0.20
C5,-0.54,1.05,0.47,0.55,-0.39,1.63
N6,0.04,1.88,-0.50,1.80,0.14,-1.58
C7,-0.89,-0.25,-0.14,-1.41,-3.28,1.03
O8,-0.95,-1.32,0.51,0.49,1.49,-0.55
N9,-1.31,-0.17,-1.40,-1.05,-4.23,-0.17
C10,-1.67,-1.38,-2.17,-2.38,1.05,-0.12
S11,-0.45,-1.90,-3.40,0.79,-1.50,2.24
C12,0.87,-2.35,-2.12,-2.84,0.83,0.33
O13,0.05,-0.68,-3.99,0.51,1.70,-1.19
H14,2.21,1.84,3.97,-0.53,-0.49,-0.12
H15,1.69,0.16,3.73,-0.01,-0.74,0.03
H16,0.61,1.38,4.57,0.53,-0.50,-0.33
H17,0.35,-0.23,1.89,-0.05,-1.44,0.09
H18,-1.47,1.50,0.83,0.36,0.05,0.07
H19,0.14,2.81,-0.15,0.26,0.37,0.17
H20,0.98,1.50,-0.81,-1.58,0.80,0.64
H21,-1.06,0.62,-1.84,0.77,3.20,-2.15
H22,-2.65,-1.18,-2.82,1.93,-0.17,1.37
H23,-1.90,-2.20,-1.47,0.22,0.41,-0.31
H24,0.47,-3.12,-1.47,0.23,-0.21,-0.12
H25,1.04,-1.45,-1.53,0.08,-0.01,-0.21
H26,1.68,-2.62,-2.69,1.71,-0.68,-0.90

CC#C[C@@H]1NC(=O)[C@H]1Br

Energy above the relaxed shape: 3.38 eV

atom,x (Å),y (Å),z (Å),Fx (eV/Å),Fy (eV/Å),Fz (eV/Å)
C1,-1.43,2.87,0.13,0.03,0.00,-0.03
C2,-0.77,1.60,-0.17,5.46,-10.46,-2.40
C3,-0.11,0.34,-0.46,-12.65,24.06,5.28
C4,0.45,-0.71,-0.69,6.38,-11.66,-2.94
N5,-0.30,-1.92,-0.36,0.01,-1.04,0.19
C6,0.57,-2.40,0.58,-0.08,0.05,-0.14
O7,0.58,-3.37,1.27,0.01,-0.05,0.08
C8,1.48,-1.18,0.38,0.53,-0.56,0.25
Br9,3.24,-1.57,-0.26,0.01,-0.01,0.01
H10,-0.81,3.47,0.78,0.03,0.01,0.03
H11,-1.62,3.43,-0.78,-0.01,0.02,-0.06
H12,-2.38,2.69,0.63,-0.04,-0.04,0.03
H13,0.86,-0.73,-1.70,0.36,-0.43,-0.25
H14,-1.23,-2.22,-0.62,-0.04,0.05,-0.02
H15,1.57,-0.52,1.24,-0.03,0.07,-0.03

CS(=O)(=O)COC(=O)OCc1ccccc1

Energy above the relaxed shape: 3.43 eV

atom,x (Å),y (Å),z (Å),Fx (eV/Å),Fy (eV/Å),Fz (eV/Å)
C1,-0.92,1.35,-1.41,3.31,-3.08,0.35
S2,-2.21,0.48,-2.12,-9.29,9.64,3.81
O3,-1.87,-0.32,-3.13,3.33,-6.06,-6.29
O4,-3.27,1.57,-2.51,3.44,-3.13,1.66
C5,-3.09,-0.44,-0.80,-0.07,2.07,-1.03
O6,-2.23,-1.40,-0.43,2.55,-2.96,3.10
C7,-1.46,-1.13,0.75,-4.29,5.43,-2.75
O8,-1.57,-0.03,1.26,0.12,-0.90,0.43
O9,-0.66,-2.02,0.97,2.85,-4.78,0.81
C10,0.41,-1.74,1.91,0.40,3.26,-2.83
C11,1.29,-0.62,1.20,0.23,-7.17,-0.19
C12,1.53,0.52,1.76,-0.46,6.78,2.71
C13,2.34,1.52,1.13,-1.50,-4.56,0.54
C14,2.99,1.03,0.05,3.77,6.82,-2.79
C15,2.89,-0.16,-0.51,-0.48,-4.70,-0.11
C16,2.11,-1.11,0.15,-1.01,1.87,-0.53
H17,-0.11,0.51,-1.07,-1.58,2.18,-0.79
H18,-1.26,1.85,-0.57,-0.63,0.88,1.55
H19,-0.51,2.03,-2.14,0.09,-0.05,-0.34
H20,-3.95,-0.89,-1.28,-0.07,0.10,-0.26
H21,-3.39,0.25,0.00,0.11,-0.03,-0.16
H22,0.89,-2.64,2.12,0.67,-1.24,0.08
H23,0.00,-1.26,2.74,-0.90,0.48,1.86
H24,0.95,0.90,2.64,0.40,-0.81,-0.70
H25,2.43,2.47,1.46,0.29,2.40,0.98
H26,3.68,1.86,-0.53,-1.56,-2.13,1.40
H27,3.46,-0.54,-1.34,0.23,0.56,-0.26
H28,1.94,-2.07,-0.25,0.04,-0.87,-0.25